Electron affinities of radicals, calculated (isolated molecules, 298.15 K, ±1.9 kJ/mol)

radical: anion, electron affinity (kJ/mol)
[NH]C(=O)c1cccs1: [NH-]C(=O)c1cccs1, 302.8
[NH]Cc1ccc(N)s1: [NH-]Cc1ccc(N)s1, 108.2
[NH]c1ccc(CN)s1: [NH-]c1ccc(CN)s1, 150.6
[NH]c1ccc(F)s1: [NH-]c1ccc(F)s1, 144.4
[O]Cc1ccc(C=O)s1: O=Cc1ccc(C[O-])s1, 253.0